## Electron affinities of radicals, computed (isolated molecules, 298.15 K, machine-learned potential, ±0.5 kcal/mol)

| radical | anion | electron affinity (kcal/mol) |
| --- | --- | --- |
| CC(=O)[CH]NC(=O)CS | CC(=O)[CH-]NC(=O)CS | 46.6 |
| CC(=O)CNC(=O)[CH]S | CC(=O)CNC(=O)[CH-]S | 47.1 |
| [CH2]C(=O)CNC(=O)CS | [CH2-]C(=O)CNC(=O)CS | 55.5 |
| CC(=O)CNC(=O)C[S] | CC(=O)CNC(=O)C[S-] | 65.5 |
| CC(=O)C[N]C(=O)CS | CC(=O)C[N-]C(=O)CS | 79.1 |